Electron affinities of radicals, calculated (isolated molecules, 298.15 K, ±0.5 kcal/mol)

radical: anion | electron affinity (kcal/mol)
- C=C(C)C=CCO[O]: C=C(C)C=CCO[O-] | 33.3
- N#C[C]1CCN(F)CC1: N#C[C-]1CCN(F)CC1 | 38.2
- C=CCC([O])CC1CC1: C=CCC([O-])CC1CC1 | 48.6
- Cc1nccc(C[O])n1: Cc1nccc(C[O-])n1 | 55.3
- N#C[CH]c1cc(=O)cco1: N#C[CH-]c1cc(=O)cco1 | 65.8
- NS(=O)(=O)c1nc([O])nnc1S(=O)(=O)c1nnno1: NS(=O)(=O)c1nc([O-])nnc1S(=O)(=O)c1nnno1 | 107.2
- [NH]S(=O)(=O)c1nc(O)nnc1S(=O)(=O)c1nnno1: [NH-]S(=O)(=O)c1nc(O)nnc1S(=O)(=O)c1nnno1 | 108.2